## Geometry, computed (isolated molecules, Å, at the energy minimum)

11
C3H4FN3
H -1.974 -0.535 -1.805
N -1.241 -0.224 -1.199
H 1.849 0.480 1.500
C 0.356 -0.093 0.297
C 0.082 1.129 -0.340
F 0.709 2.272 -0.093
N -0.868 1.067 -1.244
H 0.969 -0.765 2.098
C -0.532 -0.958 -0.305
N 1.349 -0.362 1.256
H -0.701 -2.011 -0.166
SMILES: Nc1c[nH]nc1F

32
C14H9F2N7
H -0.597 4.487 1.634
C -0.271 2.334 -0.955
F 0.356 4.258 4.043
H -0.202 2.312 -2.034
H -0.174 4.721 -1.901
H -0.312 5.555 -0.466
C -0.450 2.346 1.834
C 0.011 -0.089 -0.925
N 0.467 -4.726 0.539
N 0.715 -3.511 -4.182
C -0.440 3.536 -0.276
C 0.394 -2.369 -2.180
C 0.488 -3.586 -1.428
N -0.574 4.730 -0.978
H 0.984 -5.534 -4.151
C -0.516 3.540 1.120
C 0.181 -1.131 -1.515
C 0.708 -4.760 -2.139
N -0.581 2.309 3.227
H 0.759 -6.761 0.386
H -1.571 4.086 3.598
N 0.368 -3.584 -0.076
C -0.180 1.143 -0.231
N 0.812 -5.945 -1.501
H -0.233 0.204 1.700
C 0.686 -5.855 -0.198
C -0.278 1.138 1.159
H -0.076 1.581 3.704
C 0.814 -4.650 -3.551
C -0.764 3.467 3.983
F -1.027 3.107 5.255
N 0.504 -2.350 -3.495
SMILES: Nc1cc(C#Cc2nncc3ncnnc23)cc(NC(F)F)c1

36
C13H16ClN5O
Cl 1.996 2.395 -2.191
H -1.092 -5.693 -1.568
N -2.265 -2.436 -3.562
H -0.987 3.198 1.087
C 0.302 -0.847 1.254
C 0.808 3.567 -0.082
C 0.730 2.848 2.372
C -1.349 -1.727 -1.842
H 0.454 3.300 3.326
H -2.757 -2.437 -4.439
O 0.758 -1.424 2.218
C -1.267 -3.133 -1.895
C -0.272 -1.643 0.103
H 1.827 3.908 0.119
C 0.440 1.347 2.460
C -0.133 -3.053 0.157
H 2.306 1.317 0.584
H -0.484 1.187 3.021
N -1.866 -3.572 -3.016
H 1.586 0.225 -0.588
H 1.229 0.854 3.028
C 0.890 2.218 -0.777
N -2.005 -1.302 -2.943
H 0.373 4.279 -0.785
H -0.671 0.907 0.664
H 0.374 -3.473 1.014
C 0.024 3.588 1.232
H -0.071 1.944 -1.211
N -0.859 -0.948 -0.858
C -0.629 -3.851 -0.854
H -0.269 -5.699 -0.076
H 1.805 3.010 2.265
N -0.503 -5.206 -0.917
H -0.093 4.636 1.513
C 0.294 0.659 1.109
C 1.373 1.059 0.079
SMILES: Nc1cc(C(=O)[C@H]2CCCC[C@@H](Cl)C2)nc2n[nH]nc12

32
C10H14N4O4
O -0.628 -2.737 1.016
C 3.856 -0.582 -2.108
H -1.766 0.797 3.019
H 1.446 2.301 -1.588
H -1.851 1.414 0.312
N 3.705 2.837 -2.933
C 3.326 1.616 -2.434
N -1.558 -0.780 1.713
C 2.126 1.472 -1.720
C 0.532 0.115 -0.430
H 2.504 -1.830 -1.024
C 1.823 0.237 -1.180
H 4.560 -1.381 -2.298
N 0.522 -0.850 0.540
O -4.598 -0.077 1.489
C -3.971 -1.331 1.357
H -4.703 -2.074 1.673
O -2.265 1.435 1.187
O -0.405 0.857 -0.674
C -0.616 -1.526 1.092
H -3.952 0.603 1.254
H -0.395 0.923 1.896
H 4.438 2.797 -3.620
H 2.979 3.505 -3.115
C 2.707 -0.828 -1.375
C -2.734 -1.487 2.228
N 4.175 0.605 -2.627
H -2.948 -1.097 3.223
C -1.439 0.636 1.994
H -3.704 -1.543 0.317
H 1.300 -1.489 0.509
H -2.467 -2.537 2.304
SMILES: Nc1cc(C(=O)NC(=O)N(CO)CCO)ccn1

27
C7H7N5O6S2
H 3.732 -2.698 0.899
N -0.420 -1.837 -2.430
S 0.782 -2.516 -3.280
H -1.153 2.098 3.019
H -1.579 -0.826 -0.573
H 1.614 -0.642 3.164
O -1.178 0.370 -2.227
H -2.995 -0.416 -1.589
O 3.142 -2.090 1.362
C 2.446 -1.443 0.408
C 1.505 -0.492 0.997
N -0.886 1.923 0.244
O -3.000 0.849 1.002
O -2.974 2.384 -0.965
N -0.505 1.375 3.291
S -2.385 1.362 -0.173
H -0.492 2.505 -0.484
C -0.352 -0.559 -2.715
H 0.079 1.665 4.059
O 0.772 0.240 0.126
C 1.190 -0.188 2.286
C 0.188 0.828 2.225
C -0.009 1.063 0.895
N 1.323 -1.127 -3.987
O 2.584 -1.637 -0.772
C -2.041 -0.064 -1.197
N 0.610 -0.127 -3.584
SMILES: Nc1cc(C(=O)O)oc1NS(=O)(=O)COc1nnsn1

26
C9H6F3N5O3
H -2.424 -1.692 -1.611
C 0.494 0.361 1.911
F 1.529 1.075 -4.436
N -1.728 -1.246 -2.181
C 0.658 1.518 -1.628
O -0.233 -0.637 2.505
O 1.246 1.072 2.522
C -0.659 -0.449 -0.155
F -0.075 0.348 -5.670
H 1.563 2.093 0.240
H 1.140 2.278 -2.223
C 0.890 1.418 -0.265
N -0.441 -1.711 5.735
H 1.274 0.550 4.560
C -0.127 -0.860 3.829
H -1.164 -1.208 0.425
N 0.642 -0.216 4.715
N 0.424 -0.775 5.922
C 0.226 0.430 0.462
C -0.211 0.629 -2.237
C 0.441 0.308 -4.458
H -2.074 -0.935 -3.072
O -0.511 0.742 -3.597
N -0.812 -1.795 4.428
F 0.828 -0.935 -4.193
C -0.896 -0.362 -1.527
SMILES: Nc1cc(C(=O)Oc2nnn[nH]2)ccc1OC(F)(F)F